# Isomers (computed, gas phase, 298.15 K)

## C12H13ClO2 (±0.011 eV)

isomer	enthalpy above the lowest of these (eV)
COC(=O)[C@@H]1CC[C@H]1c1ccc(Cl)cc1	0.000
COC(=O)[C@@H]1CC[C@@H]1c1ccc(Cl)cc1	0.004

## C14H16O2S (±0.012 eV)

isomer	enthalpy above the lowest of these (eV)
C=C[C@@H](CC(=O)O)S/C=C/c1ccc(C)cc1	0.000
C=C[C@@H](CC(=O)O)S/C=C\c1ccc(C)cc1	0.025

## C10H17NO (±0.01 eV)

isomer	enthalpy above the lowest of these (eV)
C=C[C@@H](C=O)N/C=C\C(C)(C)C	0.139
C=C[C@@H](C=O)N/C=C/C(C)(C)C	0.000

## C6H12O (±0.007 eV)

isomer	enthalpy above the lowest of these (eV)
CO/C=C/C(C)C	0.000
CO/C=C\C(C)C	0.068

## C4H11BO5 (±0.02 eV)

isomer	enthalpy above the lowest of these (eV)
CO[C@@H](O)[C@@H](O)CB(O)O	0.002
COC(O)(CB(O)O)OC	0.060
COCC(O)(O)CB(O)O	0.000

## C7H12O3 (±0.02 eV)

isomer	enthalpy above the lowest of these (eV)
CC/C=C/[C@@H](O)C(=O)OC	0.909
O=C[C@@H](/C=C\CO)CCO	1.673
CCOC(=O)[C@@H](O)C1CC1	1.074
C=CC[C@@H](O)C(=O)CCO	1.285
C=CCC[C@@H](OC)C(=O)O	1.059
CC(=O)CCCOC(C)=O	0.000
CO[C@@H](CC=O)CC(C)=O	1.242
CC(=O)O[C@@H]1C[C@@H](C)CO1	0.184
COC(=O)C1CCOCC1	0.531
CC[C@@H](C[C@@H]1CO1)C(=O)O	0.987
CC(C)(C)C(=O)C(=O)CO	0.782
C#CCCC(O)(OC)OC	2.617

## C18H26N2S2 (±0.014 eV)

isomer	enthalpy above the lowest of these (eV)
CS[C@@H]1CCC[C@@H]2CCN(C#C[C@@H]3CC[C@@H]4N[C@H]5S[C@H]5[C@@H]34)[C@@H]21	0.440
CS[C@@H]1CCC[C@@H]2CCN(C#C[C@@H]3CC[C@H]4N[C@H]5S[C@H]5[C@H]34)[C@@H]21	0.611
CS[C@@H]1CCC[C@@H]2CCN(C#C[C@@H]3CC[C@@H]4N[C@@H]5S[C@@H]5[C@H]34)[C@@H]21	0.000

## C6H6BrNO2 (±0.02 eV)

isomer	enthalpy above the lowest of these (eV)
N#CCCOC(=O)/C=C/Br	1.040
C=C/C=C(\Br)C(=O)C(N)=O	1.022
COC(=O)c1ccc(Br)[nH]1	0.330
C=C/C=C(\C(N)=O)C(=O)Br	0.664
N#CC[C@@H](O)/C=C/C(=O)Br	1.145
CC(=O)Nc1cocc1Br	0.743
C=C[C@@H]1C(=O)NC(=O)[C@H]1Br	0.128
O=N[C@@H](CBr)c1ccco1	3.362
O=C(O)Cc1ccc(Br)[nH]1	0.000
C#CCCC(=O)O/N=C\Br	3.702
CC(=O)Oc1ccc(Br)[nH]1	0.552
N#CCCC(=O)/C=C(\O)Br	0.792